# Computed tautomers (gas phase, 298.15 K, ±0.4 kcal/mol)

{"tautomer_a": "N=C(O)C1CCN(F)C1", "tautomer_b": "NC(=O)C1CCN(F)C1", "delta_h_a_to_b_kcal_per_mol": -12.1, "delta_g_a_to_b_kcal_per_mol": -12.8, "b_at_equilibrium": ">99"}
{"tautomer_a": "NC(O)=C1CCN(F)C1", "tautomer_b": "NC(=O)C1CCN(F)C1", "delta_h_a_to_b_kcal_per_mol": -23.7, "delta_g_a_to_b_kcal_per_mol": -23.9, "b_at_equilibrium": ">99"}
{"tautomer_a": "N=C(O)C1CCN(N)C1", "tautomer_b": "NC(=O)C1CCN(N)C1", "delta_h_a_to_b_kcal_per_mol": -13.6, "delta_g_a_to_b_kcal_per_mol": -13.5, "b_at_equilibrium": ">99"}
{"tautomer_a": "NC(O)=C1CCN(N)C1", "tautomer_b": "NC(=O)C1CCN(N)C1", "delta_h_a_to_b_kcal_per_mol": -24.4, "delta_g_a_to_b_kcal_per_mol": -23.8, "b_at_equilibrium": ">99"}
{"tautomer_a": "NC(O)=C1CCN(S)C1", "tautomer_b": "NC(=O)C1CCN(S)C1", "delta_h_a_to_b_kcal_per_mol": -23.8, "delta_g_a_to_b_kcal_per_mol": -23.3, "b_at_equilibrium": ">99"}
{"tautomer_a": "N=C(O)C1CCN(S)C1", "tautomer_b": "NC(=O)C1CCN(S)C1", "delta_h_a_to_b_kcal_per_mol": -12.2, "delta_g_a_to_b_kcal_per_mol": -12.8, "b_at_equilibrium": ">99"}